# Bond dissociation enthalpies, calculated (gas phase, 298.15 K, some bonds left out, from a machine-learned potential, ±2 kJ/mol)

## COC(Cc1ccc(C#N)cc1)N=O

{"bond": "C-N", "radicals_formed": "CO[CH]Cc1ccc(C#N)cc1 + [N]=O", "bond_dissociation_enthalpy_kj_per_mol": 155.6}
{"bond": "C-C", "radicals_formed": "CO[CH]N=O + [CH2]c1ccc(C#N)cc1", "bond_dissociation_enthalpy_kj_per_mol": 202.0}
{"bond": "C-O", "radicals_formed": "methoxy radical (C[O]) + N#Cc1ccc(C[CH]N=O)cc1", "bond_dissociation_enthalpy_kj_per_mol": 245.1}
{"bond": "C-H", "radicals_formed": "CO[C](Cc1ccc(C#N)cc1)N=O + hydrogen atom ([H])", "bond_dissociation_enthalpy_kj_per_mol": 282.5}
{"bond": "C-H", "radicals_formed": "COC([CH]c1ccc(C#N)cc1)N=O + hydrogen atom ([H])", "bond_dissociation_enthalpy_kj_per_mol": 379.4}
{"bond": "C-H", "radicals_formed": "[CH2]OC(Cc1ccc(C#N)cc1)N=O + hydrogen atom ([H])", "bond_dissociation_enthalpy_kj_per_mol": 409.4}
{"bond": "C-H", "radicals_formed": "COC(Cc1[c]cc(C#N)cc1)N=O + hydrogen atom ([H])", "bond_dissociation_enthalpy_kj_per_mol": 473.8}
{"bond": "C-H", "radicals_formed": "COC(Cc1c[c]c(C#N)cc1)N=O + hydrogen atom ([H])", "bond_dissociation_enthalpy_kj_per_mol": 478.9}
{"bond": "C-C", "radicals_formed": "COC(Cc1cc[c]cc1)N=O + [C]#N", "bond_dissociation_enthalpy_kj_per_mol": 560.6}

## CC#CCC(=O)N(C)CF

{"bond": "C-C", "radicals_formed": "[CH2]C#CC + CN([C]=O)CF", "bond_dissociation_enthalpy_kj_per_mol": 308.9}
{"bond": "C-H", "radicals_formed": "CC#C[CH]C(=O)N(C)CF + hydrogen atom ([H])", "bond_dissociation_enthalpy_kj_per_mol": 363.5}
{"bond": "C-H", "radicals_formed": "[CH2]C#CCC(=O)N(C)CF + hydrogen atom ([H])", "bond_dissociation_enthalpy_kj_per_mol": 381.7}
{"bond": "C-N", "radicals_formed": "CC#CCC(=O)[N]CF + methyl radical ([CH3])", "bond_dissociation_enthalpy_kj_per_mol": 385.1}
{"bond": "C-N", "radicals_formed": "CC#CC[C]=O + C[N]CF", "bond_dissociation_enthalpy_kj_per_mol": 388.4}
{"bond": "C-N", "radicals_formed": "CC#CCC(=O)[N]C + [CH2]F", "bond_dissociation_enthalpy_kj_per_mol": 401.3}
{"bond": "C-H", "radicals_formed": "[CH2]N(CF)C(=O)CC#CC + hydrogen atom ([H])", "bond_dissociation_enthalpy_kj_per_mol": 404.2}
{"bond": "C-H", "radicals_formed": "CC#CCC(=O)N(C)[CH]F + hydrogen atom ([H])", "bond_dissociation_enthalpy_kj_per_mol": 413.7}
{"bond": "C-F", "radicals_formed": "[CH2]N(C)C(=O)CC#CC + fluorine atom ([F])", "bond_dissociation_enthalpy_kj_per_mol": 460.7}
{"bond": "C-C", "radicals_formed": "[C]#CC + [CH2]C(=O)N(C)CF", "bond_dissociation_enthalpy_kj_per_mol": 502.6}
{"bond": "C-C", "radicals_formed": "methyl radical ([CH3]) + [C]#CCC(=O)N(C)CF", "bond_dissociation_enthalpy_kj_per_mol": 528.3}

## CSc1cc(Br)oc1[N+](=O)[O-]

{"bond": "C-S", "radicals_formed": "methyl radical ([CH3]) + O=[N+]([O-])c1oc(Br)cc1[S]", "bond_dissociation_enthalpy_kj_per_mol": 293.5}
{"bond": "C-Br", "radicals_formed": "CSc1c[c]oc1[N+](=O)[O-] + bromine atom ([Br])", "bond_dissociation_enthalpy_kj_per_mol": 348.0}
{"bond": "C-S", "radicals_formed": "C[S] + O=[N+]([O-])c1[c]cc(Br)o1", "bond_dissociation_enthalpy_kj_per_mol": 390.0}
{"bond": "C-H", "radicals_formed": "[CH2]Sc1cc(Br)oc1[N+](=O)[O-] + hydrogen atom ([H])", "bond_dissociation_enthalpy_kj_per_mol": 403.9}
{"bond": "C-H", "radicals_formed": "CSc1[c]c(Br)oc1[N+](=O)[O-] + hydrogen atom ([H])", "bond_dissociation_enthalpy_kj_per_mol": 511.7}

## CSc1cnncn1

{"bond": "C-S", "radicals_formed": "methyl radical ([CH3]) + [S]c1cnncn1", "bond_dissociation_enthalpy_kj_per_mol": 328.7}
{"bond": "C-S", "radicals_formed": "C[S] + [c]1cnncn1", "bond_dissociation_enthalpy_kj_per_mol": 352.6}
{"bond": "C-H", "radicals_formed": "[CH2]Sc1cnncn1 + hydrogen atom ([H])", "bond_dissociation_enthalpy_kj_per_mol": 399.3}
{"bond": "C-H", "radicals_formed": "CSc1[c]nncn1 + hydrogen atom ([H])", "bond_dissociation_enthalpy_kj_per_mol": 452.6}
{"bond": "C-H", "radicals_formed": "CSc1cnn[c]n1 + hydrogen atom ([H])", "bond_dissociation_enthalpy_kj_per_mol": 459.0}

## CCc1ccc2cccc(C=O)c2c1

{"bond": "C-C", "radicals_formed": "methyl radical ([CH3]) + [CH2]c1ccc2cccc(C=O)c2c1", "bond_dissociation_enthalpy_kj_per_mol": 320.3}
{"bond": "C-H", "radicals_formed": "C[CH]c1ccc2cccc(C=O)c2c1 + hydrogen atom ([H])", "bond_dissociation_enthalpy_kj_per_mol": 362.0}
{"bond": "C-H", "radicals_formed": "CCc1ccc2cccc([C]=O)c2c1 + hydrogen atom ([H])", "bond_dissociation_enthalpy_kj_per_mol": 377.2}
{"bond": "C-C", "radicals_formed": "CCc1ccc2ccc[c]c2c1 + formyl radical ([CH]=O)", "bond_dissociation_enthalpy_kj_per_mol": 412.4}
{"bond": "C-H", "radicals_formed": "[CH2]Cc1ccc2cccc(C=O)c2c1 + hydrogen atom ([H])", "bond_dissociation_enthalpy_kj_per_mol": 425.4}
{"bond": "C-C", "radicals_formed": "ethyl radical ([CH2]C) + O=Cc1cccc2cc[c]cc12", "bond_dissociation_enthalpy_kj_per_mol": 429.5}
{"bond": "C-H", "radicals_formed": "CCc1[c]c2c(C=O)cccc2cc1 + hydrogen atom ([H])", "bond_dissociation_enthalpy_kj_per_mol": 470.0}
{"bond": "C-H", "radicals_formed": "CCc1[c]cc2cccc(C=O)c2c1 + hydrogen atom ([H])", "bond_dissociation_enthalpy_kj_per_mol": 470.8}
{"bond": "C-H", "radicals_formed": "CCc1c[c]c2cccc(C=O)c2c1 + hydrogen atom ([H])", "bond_dissociation_enthalpy_kj_per_mol": 472.4}
{"bond": "C-H", "radicals_formed": "CCc1ccc2[c]ccc(C=O)c2c1 + hydrogen atom ([H])", "bond_dissociation_enthalpy_kj_per_mol": 472.5}
{"bond": "C-H", "radicals_formed": "CCc1ccc2cc[c]c(C=O)c2c1 + hydrogen atom ([H])", "bond_dissociation_enthalpy_kj_per_mol": 473.5}
{"bond": "C-H", "radicals_formed": "CCc1ccc2c[c]cc(C=O)c2c1 + hydrogen atom ([H])", "bond_dissociation_enthalpy_kj_per_mol": 474.1}

## O=Cc1cccc(Cc2ccccc2)c1

{"bond": "C-H", "radicals_formed": "O=Cc1cccc([CH]c2ccccc2)c1 + hydrogen atom ([H])", "bond_dissociation_enthalpy_kj_per_mol": 348.6}
{"bond": "C-C", "radicals_formed": "[CH2]c1cccc(C=O)c1 + phenyl radical ([c]1ccccc1)", "bond_dissociation_enthalpy_kj_per_mol": 380.3}
{"bond": "C-H", "radicals_formed": "O=[C]c1cccc(Cc2ccccc2)c1 + hydrogen atom ([H])", "bond_dissociation_enthalpy_kj_per_mol": 380.7}
{"bond": "C-C", "radicals_formed": "O=Cc1c[c]ccc1 + benzyl radical ([CH2]c1ccccc1)", "bond_dissociation_enthalpy_kj_per_mol": 381.3}
{"bond": "C-C", "radicals_formed": "formyl radical ([CH]=O) + [c]1cccc(Cc2ccccc2)c1", "bond_dissociation_enthalpy_kj_per_mol": 415.2}
{"bond": "C-H", "radicals_formed": "O=Cc1cccc(Cc2[c]cccc2)c1 + hydrogen atom ([H])", "bond_dissociation_enthalpy_kj_per_mol": 471.1}
{"bond": "C-H", "radicals_formed": "O=Cc1cccc(Cc2c[c]ccc2)c1 + hydrogen atom ([H])", "bond_dissociation_enthalpy_kj_per_mol": 471.1}
{"bond": "C-H", "radicals_formed": "O=Cc1cc[c]c(Cc2ccccc2)c1 + hydrogen atom ([H])", "bond_dissociation_enthalpy_kj_per_mol": 471.7}
{"bond": "C-H", "radicals_formed": "O=Cc1c[c]cc(Cc2ccccc2)c1 + hydrogen atom ([H])", "bond_dissociation_enthalpy_kj_per_mol": 471.9}
{"bond": "C-H", "radicals_formed": "O=Cc1cccc(Cc2cc[c]cc2)c1 + hydrogen atom ([H])", "bond_dissociation_enthalpy_kj_per_mol": 472.6}
{"bond": "C-H", "radicals_formed": "O=Cc1[c]c(Cc2ccccc2)ccc1 + hydrogen atom ([H])", "bond_dissociation_enthalpy_kj_per_mol": 474.8}
{"bond": "C-H", "radicals_formed": "O=Cc1[c]ccc(Cc2ccccc2)c1 + hydrogen atom ([H])", "bond_dissociation_enthalpy_kj_per_mol": 475.4}

## CCCCCCC[N+](=O)[O-]

{"bond": "C-N", "radicals_formed": "[CH2]CCCCCC + O=[N+][O-]", "bond_dissociation_enthalpy_kj_per_mol": 261.6}
{"bond": "C-C", "radicals_formed": "ethyl radical ([CH2]C) + [CH2]CCCC[N+](=O)[O-]", "bond_dissociation_enthalpy_kj_per_mol": 371.7}
{"bond": "C-C", "radicals_formed": "[CH2]CC + [CH2]CCC[N+](=O)[O-]", "bond_dissociation_enthalpy_kj_per_mol": 371.7}
{"bond": "C-C", "radicals_formed": "methyl radical ([CH3]) + [CH2]CCCCC[N+](=O)[O-]", "bond_dissociation_enthalpy_kj_per_mol": 373.5}
{"bond": "C-C", "radicals_formed": "[CH2]CCC + [CH2]CC[N+](=O)[O-]", "bond_dissociation_enthalpy_kj_per_mol": 373.9}
{"bond": "C-C", "radicals_formed": "[CH2]CCCC + [CH2]C[N+](=O)[O-]", "bond_dissociation_enthalpy_kj_per_mol": 379.6}
{"bond": "C-C", "radicals_formed": "[CH2]CCCCC + [CH2][N+](=O)[O-]", "bond_dissociation_enthalpy_kj_per_mol": 380.2}
{"bond": "C-H", "radicals_formed": "CCCCCC[CH][N+](=O)[O-] + hydrogen atom ([H])", "bond_dissociation_enthalpy_kj_per_mol": 403.7}
{"bond": "C-H", "radicals_formed": "CC[CH]CCCC[N+](=O)[O-] + hydrogen atom ([H])", "bond_dissociation_enthalpy_kj_per_mol": 413.0}
{"bond": "C-H", "radicals_formed": "CCC[CH]CCC[N+](=O)[O-] + hydrogen atom ([H])", "bond_dissociation_enthalpy_kj_per_mol": 413.8}
{"bond": "C-H", "radicals_formed": "CCCC[CH]CC[N+](=O)[O-] + hydrogen atom ([H])", "bond_dissociation_enthalpy_kj_per_mol": 414.7}
{"bond": "C-H", "radicals_formed": "CCCCC[CH]C[N+](=O)[O-] + hydrogen atom ([H])", "bond_dissociation_enthalpy_kj_per_mol": 416.3}
{"bond": "C-H", "radicals_formed": "[CH2]CCCCCC[N+](=O)[O-] + hydrogen atom ([H])", "bond_dissociation_enthalpy_kj_per_mol": 424.5}

## CS(=O)(=O)CC1CN(CCO)C1

{"bond": "C-S", "radicals_formed": "C[S](=O)=O + [CH2]C1CN(CCO)C1", "bond_dissociation_enthalpy_kj_per_mol": 297.0}
{"bond": "C-S", "radicals_formed": "methyl radical ([CH3]) + O=[S](=O)CC1CN(CCO)C1", "bond_dissociation_enthalpy_kj_per_mol": 300.5}
{"bond": "C-C", "radicals_formed": "[CH2]N1CC(CS(C)(=O)=O)C1 + [CH2]O", "bond_dissociation_enthalpy_kj_per_mol": 341.9}
{"bond": "C-N", "radicals_formed": "CS(=O)(=O)CC1C[N]C1 + [CH2]CO", "bond_dissociation_enthalpy_kj_per_mol": 350.3}
{"bond": "C-H", "radicals_formed": "CS(=O)(=O)CC1CN([CH]CO)C1 + hydrogen atom ([H])", "bond_dissociation_enthalpy_kj_per_mol": 391.6}
{"bond": "C-H", "radicals_formed": "CS(=O)(=O)CC1CN(C[CH]O)C1 + hydrogen atom ([H])", "bond_dissociation_enthalpy_kj_per_mol": 392.8}
{"bond": "C-H", "radicals_formed": "CS(=O)(=O)CC1[CH]N(CCO)C1 + hydrogen atom ([H])", "bond_dissociation_enthalpy_kj_per_mol": 393.1}
{"bond": "C-C", "radicals_formed": "[CH2]S(C)(=O)=O + OCCN1C[CH]C1", "bond_dissociation_enthalpy_kj_per_mol": 398.2}
{"bond": "C-O", "radicals_formed": "[CH2]CN1CC(CS(C)(=O)=O)C1 + hydroxyl radical ([OH])", "bond_dissociation_enthalpy_kj_per_mol": 401.7}
{"bond": "C-H", "radicals_formed": "CS(=O)(=O)C[C]1CN(CCO)C1 + hydrogen atom ([H])", "bond_dissociation_enthalpy_kj_per_mol": 412.6}
{"bond": "C-H", "radicals_formed": "CS(=O)(=O)[CH]C1CN(CCO)C1 + hydrogen atom ([H])", "bond_dissociation_enthalpy_kj_per_mol": 419.1}
{"bond": "C-H", "radicals_formed": "[CH2]S(=O)(=O)CC1CN(CCO)C1 + hydrogen atom ([H])", "bond_dissociation_enthalpy_kj_per_mol": 436.9}
{"bond": "O-H", "radicals_formed": "CS(=O)(=O)CC1CN(CC[O])C1 + hydrogen atom ([H])", "bond_dissociation_enthalpy_kj_per_mol": 449.0}